**Reaction enthalpies from bond strengths, calculated (gas phase, 298.15 K, bond dissociation enthalpies in kcal/mol, ±0.6 kcal/mol)**

O=C(O)c1cccc2cc(S)[nH]c12 + methane, C -> methanethiol, CS + O=C(O)c1cccc2cc[nH]c12: ΔH 5.4 kcal/mol
  broken: S-C in O=C(O)c1cccc2cc(S)[nH]c12 94.5, C-H in methane, C 104.7
  formed: S-C in methanethiol, CS 74.4, C-H in O=C(O)c1cccc2cc[nH]c12 119.4

C#Cc1ccc(NC(C)=O)nn1 + chloromethane, CCl -> methane, C + C#Cc1cc(Cl)c(NC(C)=O)nn1: ΔH 0.3 kcal/mol
  broken: H-C in C#Cc1ccc(NC(C)=O)nn1 112.9, C-Cl in chloromethane, CCl 83.6
  formed: H-C in methane, C 104.7, C-Cl in C#Cc1cc(Cl)c(NC(C)=O)nn1 91.5

N#CCNC(=O)c1cccc([N+](=O)[O-])c1 + methane, C -> CCNC(=O)c1cccc([N+](=O)[O-])c1 + hydrogen cyanide, C#N: ΔH 3.9 kcal/mol
  broken: C-C in N#CCNC(=O)c1cccc([N+](=O)[O-])c1 109.1, C-H in methane, C 104.7
  formed: C-C in CCNC(=O)c1cccc([N+](=O)[O-])c1 83.6, C-H in hydrogen cyanide, C#N 126.3

CCc1ccc2ccc(F)cc2n1 + chloromethane, CCl -> ethane, CC + Fc1ccc2ccc(CCl)nc2c1: ΔH 0.2 kcal/mol
  broken: C-C in CCc1ccc2ccc(F)cc2n1 78.7, C-Cl in chloromethane, CCl 83.6
  formed: C-C in ethane, CC 90.0, C-Cl in Fc1ccc2ccc(CCl)nc2c1 72.1